Calculated conformers (gas phase, atoms numbered as in the SMILES, hydrogens last, ±0.1 kcal/mol)

CC(=O)Oc1cnc(C(N)=O)cn1

conformer,shape,energy above the lowest (kcal/mol)
1,C1-C2-O4-C5 179°; C2-O4-C5-C6 57°; N7-C8-C9-N10 -1°; C8-C9-N10-H18 -179°,0.00
2,C1-C2-O4-C5 28°; C2-O4-C5-C6 -147°; N7-C8-C9-N10 -1°; C8-C9-N10-H18 -180°,3.12
3,C1-C2-O4-C5 -180°; C2-O4-C5-C6 -63°; N7-C8-C9-N10 146°; C8-C9-N10-H18 -174°,7.75

CC(=O)Oc1cnc(F)cn1

conformer,shape,energy above the lowest (kcal/mol)
1,C1-C2-O4-C5 178°; C2-O4-C5-C6 59°,0.00
2,C1-C2-O4-C5 -20°; C2-O4-C5-C6 137°,3.58

CC(=O)Oc1cnc(N)cn1

conformer,shape,energy above the lowest (kcal/mol)
1,C1-C2-O4-C5 175°; C2-O4-C5-C6 96°; N7-C8-N9-H16 154°,0.00
2,C1-C2-O4-C5 11°; C2-O4-C5-C6 -123°; N7-C8-N9-H16 -19°,3.08
3,C1-C2-O4-C5 11°; C2-O4-C5-C6 -123°; N7-C8-N9-H16 18°,3.20

CC(=O)Oc1cnccn1

conformer,shape,energy above the lowest (kcal/mol)
1,C1-C2-O4-C5 -179°; C2-O4-C5-C6 -60°,0.00
2,C1-C2-O4-C5 24°; C2-O4-C5-C6 -141°,3.12

CC(=O)c1cnc(-c2ccccc2)cn1

conformer,shape,energy above the lowest (kcal/mol)
1,C1-C2-C4-C5 178°; N6-C7-C8-C9 -26°,0.00
2,C1-C2-C4-C5 179°; N6-C7-C8-C9 90°,4.04
3,C1-C2-C4-C5 -1°; N6-C7-C8-C9 -25°,4.87

CC(=O)c1cnc(C(C)=O)cn1

conformer,shape,energy above the lowest (kcal/mol)
1,C1-C2-C4-C5 179°; N6-C7-C8-C9 0°,0.00
2,C1-C2-C4-C5 -180°; N6-C7-C8-C9 180°,5.30